**Computed conformers of C#CCC1=CCC[C@H]1P(C)C (gas phase, atoms numbered as in the SMILES, hydrogens last, from a machine-learned potential, ±0.4 kJ/mol)**

conformer: shape | energy above the lowest (kJ/mol)
1: C2-C3-C4-C5 122°; C7-C8-P9-C10 -62° | 0.00
2: C2-C3-C4-C5 133°; C7-C8-P9-C10 -176° | 3.26
3: C2-C3-C4-C5 3°; C7-C8-P9-C10 -176° | 5.03
4: C2-C3-C4-C5 136°; C7-C8-P9-C10 -174° | 5.69
5: C2-C3-C4-C5 10°; C7-C8-P9-C10 83° | 7.81